# Vibrations of C=C[C@@H](N/C=C\[C@H]1CO1)OC(C)=O, C9H13NO3 (calculated, isolated molecules, harmonic)

Harmonic vibrations (cm^-1): 31, 42, 56, 59, 72, 86, 115, 145, 186, 248, 269, 315, 364, 376, 432, 511, 548, 580, 614, 635, 670, 719, 745, 771, 790, 868, 910, 937, 950, 958, 975, 1012, 1021, 1035, 1055, 1072, 1105, 1120, 1134, 1169, 1183, 1206, 1272, 1284, 1296, 1318, 1356, 1377, 1411, 1416, 1451, 1462, 1479, 1488, 1519, 1527, 1700, 1722, 1796, 3066, 3096, 3111, 3138, 3141, 3162, 3182, 3182, 3190, 3207, 3210, 3259, 3544
Zero-point energy: 559.0 kJ/mol
Entropy at 298.15 K (vibrations below 60 cm^-1 counted as 60): 503.3 J/(mol K)
Rotational constants (GHz): 1.103, 0.496, 0.402